Interaction energies of O=C[O-] (formate) and COC=O (methyl formate), O···H, calculated (isolated molecules, molecules kept rigid in the shapes that they have in contact, zero with the same shapes far apart, machine-learned potential, ±0.4 kJ/mol)

distance (Å): interaction energy (kJ/mol)
- 1.70: -65
- 1.90: -82
- 2.10: -86
- 2.30: -83
- 2.50: -78
- 2.80: -69
- 3.10: -60
- 3.60: -47
- 4.10: -37
- 5.10: -25
- 6.10: -18
- 8.10: -11